**Reaction thermochemistry, computed (gas phase, 298.15 K, ±2 kJ/mol)**

reaction	type	heat of reaction (kJ/mol)
Cc1nc(C=O)c[nH]1 + nitric acid, O[N+](=O)[O-] → Cc1nc(C=O)c([N+](=O)[O-])[nH]1 + water, O	nitration of the aromatic ring with nitric acid	-95
Cc1nc(C=O)c[nH]1 + hydrogen, [H][H] → Cc1nc(CO)c[nH]1	hydrogenation of the C=O bond	-61
Cc1nc(Cl)c[nH]1 + nitric acid, O[N+](=O)[O-] → Cc1nc(Cl)c([N+](=O)[O-])[nH]1 + water, O	nitration of the aromatic ring with nitric acid	-111
Cc1nc(Cl)c[nH]1 + chlorine, ClCl → ClCc1nc(Cl)c[nH]1 + hydrogen chloride, Cl	chlorination of a saturated carbon	-110
Cc1nc(F)c[nH]1 + chlorine, ClCl → Cc1nc(F)c(Cl)[nH]1 + hydrogen chloride, Cl	chlorination of the aromatic ring	-102
Cc1nc(F)c[nH]1 + nitric acid, O[N+](=O)[O-] → Cc1nc(F)c([N+](=O)[O-])[nH]1 + water, O	nitration of the aromatic ring with nitric acid	-111
Cc1nc(O)c[nH]1 + chlorine, ClCl → Oc1c[nH]c(CCl)n1 + hydrogen chloride, Cl	chlorination of a saturated carbon	-111
Cc1nc(O)c[nH]1 + nitric acid, O[N+](=O)[O-] → Cc1nc(O)c([N+](=O)[O-])[nH]1 + water, O	nitration of the aromatic ring with nitric acid	-137
Cc1ncc[nH]1 + chlorine, ClCl → ClCc1ncc[nH]1 + hydrogen chloride, Cl	chlorination of a saturated carbon	-111
Cc1ncc[nH]1 + nitric acid, O[N+](=O)[O-] → Cc1ncc([N+](=O)[O-])[nH]1 + water, O	nitration of the aromatic ring with nitric acid	-122
Fc1c[nH]c(Br)n1 + chlorine, ClCl → Fc1nc(Br)[nH]c1Cl + hydrogen chloride, Cl	chlorination of the aromatic ring	-99
Fc1c[nH]c(Br)n1 + nitric acid, O[N+](=O)[O-] → O=[N+]([O-])c1[nH]c(Br)nc1F + water, O	nitration of the aromatic ring with nitric acid	-102
Fc1c[nH]c(Cl)n1 + nitric acid, O[N+](=O)[O-] → O=[N+]([O-])c1[nH]c(Cl)nc1F + water, O	nitration of the aromatic ring with nitric acid	-102
Fc1c[nH]c(Cl)n1 + chlorine, ClCl → Fc1nc(Cl)[nH]c1Cl + hydrogen chloride, Cl	chlorination of the aromatic ring	-99